Binding of pairs of molecules (computed, gas phase, best geometry found, against the relaxed molecules far apart, ±0.4 kJ/mol)

pair: binding energy (kJ/mol)
- [C-]#[N+]CCC=C with O=c1cc[nH]c(=O)[nH]1: 39
- FC(F)F with NN: 20
- C=C[C@@H](C)CO with CC: 2

25
[C-]#[N+]CCC=C and O=c1cc[nH]c(=O)[nH]1, binding energy 39 kJ/mol
C -2.3840 1.3139 -0.6629
N -1.4034 1.8833 -0.3900
C -0.1432 2.4612 -0.0459
C 0.9211 2.0903 -1.0737
C 2.2644 2.5769 -0.6309
C 2.9875 3.4816 -1.2880
H -0.2686 3.5401 0.0180
H 0.1279 2.0713 0.9326
H 0.9273 1.0038 -1.1611
H 0.6619 2.5152 -2.0434
H 2.6482 2.1500 0.2896
H 2.6320 3.9203 -2.2113
H 3.9549 3.7984 -0.9271
O 0.0707 -4.9510 1.6507
C -0.5020 -3.9671 1.2338
C -1.8455 -3.9248 0.6816
C -2.3490 -2.7529 0.2571
N -1.6379 -1.5827 0.3258
C -0.3603 -1.5108 0.8250
O 0.2784 -0.4772 0.8805
N 0.1336 -2.7195 1.2565
H -2.4062 -4.8414 0.6263
H -3.3390 -2.6606 -0.1623
H -2.0389 -0.7170 -0.0109
H 1.0701 -2.7014 1.6300

11
FC(F)F and NN, binding energy 20 kJ/mol
F -0.6185 0.5094 -1.7913
C -0.7230 -0.8044 -1.5496
F -1.9927 -1.1552 -1.7504
F 0.0303 -1.4453 -2.4406
H -0.4116 -1.0162 -0.5318
N 0.2307 0.0175 1.4753
N 1.1410 0.9605 0.8926
H 0.7787 -0.6036 2.0528
H -0.4458 0.4727 2.0762
H 0.7060 1.3204 0.0549
H 1.3048 1.7443 1.5119

24
C=C[C@@H](C)CO and CC, binding energy 2 kJ/mol
C -2.9530 -0.6345 -0.0479
C -2.1521 -0.2067 0.9269
C -0.6592 -0.1256 0.8241
C -0.1779 1.3086 1.0290
C -0.0250 -1.0642 1.8377
O 1.3859 -1.0175 1.6645
H -2.5492 -0.9622 -0.9972
H -4.0262 -0.6635 0.0731
H -2.5876 0.1232 1.8663
H -0.3604 -0.4675 -0.1695
H -0.5896 1.9623 0.2614
H -0.5045 1.6829 2.0013
H 0.9075 1.3608 0.9902
H -0.2999 -0.7496 2.8509
H -0.4000 -2.0784 1.6791
H 1.7879 -1.6222 2.2891
C 2.2704 0.4669 -1.6974
C 1.0310 0.3213 -2.5696
H 2.5137 1.5165 -1.5363
H 2.1276 0.0034 -0.7224
H 3.1343 -0.0038 -2.1656
H 0.7703 -0.7273 -2.7112
H 1.1852 0.7585 -3.5551
H 0.1708 0.8184 -2.1215